## Geometry of C1C[C@@H]2C[C@@H]2[C@@H](NC[C@@H]2C[C@H]3CNCS[C@@H]3O2)C1, C14H24N2OS (calculated, gas phase, Å, at the energy minimum)

42
C1C[C@@H]2C[C@@H]2[C@@H](NC[C@@H]2C[C@H]3CNCS[C@@H]3O2)C1
H -0.606 -1.702 -1.215
H -0.198 -2.612 -5.137
H 4.189 1.941 3.138
H -3.204 1.010 -0.720
H 3.083 3.235 1.140
C -1.616 -1.634 -1.624
H 0.768 2.662 0.605
H -3.584 -1.279 -0.793
C -1.621 -0.489 -2.616
H -2.572 -0.475 -3.170
H 0.288 0.352 -0.199
H 1.298 -1.154 2.357
H -0.004 0.820 2.650
H 1.259 4.162 2.535
H -1.991 -3.767 -1.576
H 4.162 1.108 1.593
C -1.976 -2.948 -2.294
C -2.268 0.452 -0.629
H -2.978 -2.880 -2.729
H -0.136 -3.511 -2.970
C 1.175 2.188 1.490
H 3.473 -0.470 3.278
C 1.487 3.112 2.639
C 2.767 0.313 3.001
H 1.340 2.712 3.633
C -0.904 -2.286 -4.377
C 2.607 2.540 1.819
S -0.290 -0.635 -3.821
C -1.469 1.011 0.528
H -2.052 0.891 1.445
H -1.873 -2.127 -4.850
H 2.242 -0.436 1.058
C -2.541 -1.067 -0.553
C 3.526 1.490 2.396
H 2.262 0.615 3.923
N -1.043 -3.298 -3.366
H -2.317 -1.458 0.437
O -1.498 0.673 -1.833
N -0.220 0.286 0.677
C 0.628 0.785 1.756
H -1.336 2.088 0.364
C 1.743 -0.221 2.009

Rotational constants (GHz): 0.746, 0.175, 0.169